**Proton affinities, computed (isolated molecules, 298.15 K, ±2 kJ/mol)**

**C=CCOC(=O)NCC1CC1**

| ion formed | atom | proton affinity (kJ/mol) |
| --- | --- | --- |
| C=CCOC(=[OH+])NCC1CC1 | O | 892 |
| C=CC[OH+]C(=O)NCC1CC1 | O | 785 |

**c1cnc(-c2ccco2)nc1**

| ion formed | atom | proton affinity (kJ/mol) |
| --- | --- | --- |
| c1cnc(-c2ccco2)[nH+]c1 | N | 935 |

**CC(C)c1cnccc1Cl**

| ion formed | atom | proton affinity (kJ/mol) |
| --- | --- | --- |
| CC(C)c1c[nH+]ccc1Cl | N | 939 |

**CC(=O)NNC(=O)O**

| ion formed | atom | proton affinity (kJ/mol) |
| --- | --- | --- |
| CC(=[OH+])NNC(=O)O | O | 872 |